**Computed conformers (gas phase, atoms numbered as in the SMILES, hydrogens last, machine-learned potential, ±0.4 kJ/mol)**

ClCCOCOCC1CCC1

conformer: shape | energy above the lowest (kJ/mol)
- 1: Cl1-C2-C3-O4 70°; C2-C3-O4-C5 -168°; C3-O4-C5-O6 65°; O4-C5-O6-C7 67°; C5-O6-C7-C8 -177° | 0.00
- 2: Cl1-C2-C3-O4 179°; C2-C3-O4-C5 179°; C3-O4-C5-O6 -67°; O4-C5-O6-C7 -69°; C5-O6-C7-C8 180° | 1.66
- 3: Cl1-C2-C3-O4 -67°; C2-C3-O4-C5 175°; C3-O4-C5-O6 65°; O4-C5-O6-C7 68°; C5-O6-C7-C8 -175° | 1.83
- 4: Cl1-C2-C3-O4 -68°; C2-C3-O4-C5 175°; C3-O4-C5-O6 66°; O4-C5-O6-C7 69°; C5-O6-C7-C8 -178° | 3.08
- 5: Cl1-C2-C3-O4 -179°; C2-C3-O4-C5 -93°; C3-O4-C5-O6 -69°; O4-C5-O6-C7 -66°; C5-O6-C7-C8 -178° | 3.88

ClCCOCOC[C@@H]1CO1

- 1: Cl1-C2-C3-O4 69°; C2-C3-O4-C5 -170°; C3-O4-C5-O6 -62°; O4-C5-O6-C7 -66°; C5-O6-C7-C8 145° | 0.00
- 2: Cl1-C2-C3-O4 -179°; C2-C3-O4-C5 -173°; C3-O4-C5-O6 66°; O4-C5-O6-C7 64°; C5-O6-C7-C8 -114° | 1.03
- 3: Cl1-C2-C3-O4 -178°; C2-C3-O4-C5 178°; C3-O4-C5-O6 64°; O4-C5-O6-C7 66°; C5-O6-C7-C8 -170° | 1.73
- 4: Cl1-C2-C3-O4 173°; C2-C3-O4-C5 91°; C3-O4-C5-O6 -70°; O4-C5-O6-C7 -72°; C5-O6-C7-C8 -80° | 1.76
- 5: Cl1-C2-C3-O4 -179°; C2-C3-O4-C5 -180°; C3-O4-C5-O6 -66°; O4-C5-O6-C7 -65°; C5-O6-C7-C8 -173° | 2.86

ClCOCOCBr

- 1: Cl1-C2-O3-C4 72°; C2-O3-C4-O5 68°; O3-C4-O5-C6 66°; C4-O5-C6-Br7 73° | 0.00
- 2: Cl1-C2-O3-C4 72°; C2-O3-C4-O5 65°; O3-C4-O5-C6 68°; C4-O5-C6-Br7 -94° | 4.98
- 3: Cl1-C2-O3-C4 -71°; C2-O3-C4-O5 -148°; O3-C4-O5-C6 58°; C4-O5-C6-Br7 66° | 7.63
- 4: Cl1-C2-O3-C4 -72°; C2-O3-C4-O5 -69°; O3-C4-O5-C6 168°; C4-O5-C6-Br7 -74° | 9.26
- 5: Cl1-C2-O3-C4 180°; C2-O3-C4-O5 -70°; O3-C4-O5-C6 -65°; C4-O5-C6-Br7 -73° | 14.93